Geometry and vibrations, calculated (isolated molecules, Å, at the energy minimum):

c1ccc(Cc2cccc(-c3cccs3)c2)cc1, C17H14S

Vibrational wavenumbers, cm⁻¹: 9, 17, 33, 51, 96, 109, 186, 212, 262, 283, 313, 340, 396, 410, 443, 465, 492, 548, 561, 594, 626, 629, 647, 697, 707, 707, 713, 758, 764, 792, 834, 842, 850, 859, 877, 903, 917, 921, 931, 946, 987, 992, 1005, 1015, 1019, 1034, 1050, 1074, 1097, 1100, 1113, 1172, 1186, 1194, 1198, 1200, 1230, 1245, 1289, 1300, 1333, 1344, 1352, 1366, 1389, 1462, 1477, 1483, 1492, 1519, 1533, 1575, 1631, 1634, 1651, 1655, 3037, 3082, 3169, 3170, 3173, 3174, 3181, 3186, 3195, 3200, 3207, 3209, 3225, 3255
Zero-point energy: 6.980 eV
Entropy at 298.15 K (vibrations below 60 cm^-1 counted as 60): 513.1 J/(mol K)
Rotational constants (GHz): 0.635, 0.221, 0.177

32
c1ccc(Cc2cccc(-c3cccs3)c2)cc1 C17H14S
C 0.8731 -2.8821 2.9523
C 0.3477 -3.3214 1.7394
C 0.7481 -2.7274 0.5505
C 1.6834 -1.6904 0.5505
C 2.0964 -1.0446 -0.7484
C 0.9578 -0.3224 -1.4306
C 0.6397 -0.5772 -2.7620
C -0.4064 0.1049 -3.3773
C -1.1459 1.0405 -2.6692
C -0.8404 1.3121 -1.3311
C -1.6072 2.2937 -0.5578
C -1.8078 2.3351 0.7992
C -2.5994 3.4387 1.2120
C -2.9894 4.2218 0.1631
S -2.3935 3.6229 -1.3244
C 0.2152 0.6253 -0.7298
C 2.2024 -1.2583 1.7677
C 1.8003 -1.8486 2.9639
H 0.5609 -3.3434 3.8784
H -0.3739 -4.1261 1.7227
H 0.3286 -3.0630 -0.3897
H 2.9092 -0.3419 -0.5546
H 2.4896 -1.8027 -1.4279
H 1.2102 -1.3092 -3.3187
H -0.6518 -0.1026 -4.4093
H -1.9740 1.5480 -3.1460
H -1.4204 1.5849 1.4721
H -2.8719 3.6384 2.2366
H -3.5905 5.1147 0.1851
H 0.4677 0.8368 0.3019
H 2.9288 -0.4555 1.7811
H 2.2135 -1.5008 3.9003

C[C@H]1CCC[C@H](Cl)N1, C6H12ClN

Vibrational wavenumbers, cm⁻¹: 123, 138, 239, 248, 308, 332, 360, 460, 483, 490, 545, 706, 746, 805, 874, 881, 911, 981, 999, 1010, 1076, 1115, 1123, 1160, 1186, 1219, 1242, 1287, 1296, 1342, 1370, 1375, 1389, 1401, 1415, 1429, 1476, 1486, 1494, 1502, 1507, 1523, 2980, 3028, 3036, 3041, 3049, 3084, 3098, 3110, 3114, 3125, 3138, 3548
Zero-point energy: 4.860 eV
Entropy at 298.15 K (vibrations below 60 cm^-1 counted as 60): 366.0 J/(mol K)
Rotational constants (GHz): 2.446, 1.355, 1.074

20
C[C@H]1CCC[C@H](Cl)N1 C6H12ClN
C -0.7086 -2.2968 0.2350
C -0.4762 -0.8044 0.3547
C 0.9768 -0.4699 0.6548
C 1.1946 1.0388 0.6732
C 0.7245 1.6531 -0.6384
C -0.6919 1.2301 -0.9723
Cl -1.8494 2.1425 0.1888
N -0.8516 -0.1669 -0.9084
H -0.4387 -2.7981 1.1631
H -0.1070 -2.7093 -0.5745
H -1.7574 -2.5148 0.0298
H -1.0954 -0.4077 1.1703
H 1.6037 -0.9286 -0.1152
H 1.2541 -0.9099 1.6137
H 2.2466 1.2730 0.8356
H 0.6324 1.4790 1.4986
H 1.3553 1.2984 -1.4575
H 0.7803 2.7393 -0.6135
H -1.0135 1.5982 -1.9404
H -1.7787 -0.4460 -1.1976

C[C@H]1CCC[C@@H](Cl)N1, C6H12ClN

Vibrational wavenumbers, cm⁻¹: 135, 157, 209, 239, 282, 342, 351, 425, 482, 494, 540, 790, 804, 820, 876, 908, 923, 978, 1000, 1016, 1072, 1124, 1139, 1160, 1183, 1212, 1246, 1284, 1296, 1343, 1347, 1368, 1380, 1392, 1417, 1418, 1472, 1485, 1489, 1502, 1507, 1509, 2923, 2993, 3026, 3034, 3037, 3057, 3085, 3090, 3111, 3114, 3126, 3516
Zero-point energy: 4.849 eV
Entropy at 298.15 K (vibrations below 60 cm^-1 counted as 60): 366.8 J/(mol K)
Rotational constants (GHz): 2.770, 1.172, 0.870

20
C[C@H]1CCC[C@@H](Cl)N1 C6H12ClN
C 2.2430 0.7659 0.4838
C 0.8816 0.4775 -0.1154
C 0.6843 -1.0022 -0.4062
C -0.7200 -1.2678 -0.9340
C -1.7654 -0.7133 0.0302
C -1.4809 0.7489 0.2950
Cl -2.6477 1.4124 1.4799
N -0.1510 0.9057 0.8335
H 2.3682 1.8311 0.6810
H 2.3542 0.2284 1.4246
H 3.0346 0.4528 -0.1958
H 0.7863 1.0236 -1.0687
H 1.4357 -1.3333 -1.1248
H 0.8418 -1.5564 0.5227
H -0.8368 -0.7886 -1.9105
H -0.8825 -2.3352 -1.0831
H -1.7204 -1.2410 0.9836
H -2.7716 -0.8202 -0.3731
H -1.6482 1.3375 -0.6144
H -0.0050 1.8742 1.0918

C[C@H](Sc1cc(C=O)cc(/C=N/O)c1)[C@]1(Br)CCc2onnc21, C15H14BrN3O3S

Vibrational wavenumbers, cm⁻¹: 23, 24, 45, 66, 76, 82, 98, 105, 113, 131, 152, 166, 194, 202, 226, 231, 239, 257, 272, 286, 309, 318, 324, 354, 364, 388, 415, 422, 440, 492, 493, 525, 575, 581, 611, 632, 652, 673, 694, 703, 721, 731, 746, 852, 903, 908, 934, 940, 947, 954, 966, 970, 998, 1004, 1013, 1015, 1021, 1039, 1061, 1123, 1131, 1139, 1173, 1175, 1187, 1244, 1262, 1265, 1283, 1294, 1300, 1319, 1334, 1335, 1387, 1405, 1417, 1433, 1454, 1459, 1474, 1484, 1488, 1499, 1502, 1510, 1608, 1619, 1641, 1679, 1751, 2953, 3052, 3057, 3066, 3078, 3121, 3127, 3134, 3138, 3144, 3187, 3190, 3200, 3837
Zero-point energy: 7.397 eV
Entropy at 298.15 K (vibrations below 60 cm^-1 counted as 60): 651.2 J/(mol K)
Rotational constants (GHz): 0.318, 0.142, 0.126

37
C[C@H](Sc1cc(C=O)cc(/C=N/O)c1)[C@]1(Br)CCc2onnc21 C15H14BrN3O3S
C 1.1501 0.2883 2.8293
C 1.8221 -0.7149 1.9022
S 2.5939 0.1201 0.4575
C 1.2019 0.7649 -0.4301
C 0.6984 0.0581 -1.5131
C -0.4309 0.5254 -2.1869
C -1.0055 -0.2818 -3.2872
O -0.5534 -1.3461 -3.6437
C -1.0384 1.7129 -1.8053
C -0.5145 2.4553 -0.7424
C -1.1117 3.7197 -0.3108
N -2.1051 4.2144 -0.9422
O -2.5083 5.4130 -0.3568
C 0.6034 1.9736 -0.0623
C 0.9112 -1.8916 1.5266
Br 0.5729 -2.9024 3.2320
C 1.4795 -2.9182 0.5053
C 0.2907 -3.4983 -0.3119
C -0.7335 -2.4471 -0.0783
O -1.8997 -2.1678 -0.5879
N -2.3362 -0.9303 0.2350
N -1.4308 -0.6996 1.0480
C -0.3975 -1.5865 0.9097
H 1.8552 1.0747 3.0889
H 0.8158 -0.2011 3.7420
H 0.2815 0.7383 2.3509
H 2.7068 -1.1310 2.3896
H 1.1553 -0.8673 -1.8354
H -1.8993 0.1469 -3.7709
H -1.9215 2.0686 -2.3198
H -0.6977 4.2328 0.5536
H -3.2477 5.6802 -0.9078
H 1.0150 2.5379 0.7642
H 2.1381 -2.3693 -0.1663
H 2.0616 -3.6884 1.0023
H 0.5333 -3.6304 -1.3642
H -0.0552 -4.4528 0.0862